# Tautomeric equilibria, computed (gas phase, 298.15 K, ±1.5 kJ/mol)

| tautomer A | tautomer B | ΔH (A to B) (kJ/mol) | ΔG (A to B) (kJ/mol) | B at equilibrium (%) |
| --- | --- | --- | --- | --- |
| CC1=CC=CCC1=O | CC1C=CC=CC1=O | 13.7 | 15.5 | <1 |
| Cc1ccccc1O | CC1C=CC=CC1=O | 83.9 | 82.6 | <1 |